## Calculated conformers (gas phase, atoms numbered as in the SMILES, hydrogens last, machine-learned potential, ±0.4 kJ/mol)

### ON[C@@H]1CCC[C@@]2(O)CCCCCC[C@H]2[C@H](OCc2cocn2)C1

conformer: shape | relative energy (kJ/mol)
- 1: H25-O1-N2-C3 125°; O1-N2-C3-C4 178°; C6-C7-O8-H34 -97°; C15-C16-O17-C18 102°; C16-O17-C18-C19 -69°; hydrogen bond O8-H···O17 1.78 Å | 0.00
- 2: H25-O1-N2-C3 -122°; O1-N2-C3-C4 -58°; C6-C7-O8-H34 -96°; C15-C16-O17-C18 100°; C16-O17-C18-C19 -67°; hydrogen bond O8-H···O17 1.87 Å | 0.24
- 3: H25-O1-N2-C3 -121°; O1-N2-C3-C4 -54°; C6-C7-O8-H34 -96°; C15-C16-O17-C18 156°; C16-O17-C18-C19 117°; hydrogen bond O8-H···O17 1.79 Å | 4.09
- 4: H25-O1-N2-C3 127°; O1-N2-C3-C4 52°; C6-C7-O8-H34 -104°; C15-C16-O17-C18 113°; C16-O17-C18-C19 -67°; hydrogen bond O8-H···O17 1.80 Å | 9.36
- 5: H25-O1-N2-C3 133°; O1-N2-C3-C4 53°; C6-C7-O8-H34 -93°; C15-C16-O17-C18 168°; C16-O17-C18-C19 -170°; hydrogen bond O8-H···O17 1.80 Å | 12.56

### ON[C@@H]1CCC[C@@H]2[C@@H]1c1scnc1[C@H]2Oc1cncc2nn[nH]c12

- 1: H25-O1-N2-C3 -126°; O1-N2-C3-C4 -60°; C13-C14-O15-C16 -108°; C14-O15-C16-C17 -116°; N2 on C3 axial; C14 on C7 equatorial; C9 on C8 equatorial; hydrogen bond N23-H···N12 1.91 Å | 0.00
- 2: H25-O1-N2-C3 -130°; O1-N2-C3-C4 -155°; C13-C14-O15-C16 -109°; C14-O15-C16-C17 -118°; hydrogen bond N23-H···N12 1.91 Å | 8.15
- 3: H25-O1-N2-C3 122°; O1-N2-C3-C4 55°; C13-C14-O15-C16 -109°; C14-O15-C16-C17 -117°; hydrogen bond N23-H···N12 1.92 Å | 11.15
- 4: H25-O1-N2-C3 -131°; O1-N2-C3-C4 -155°; C13-C14-O15-C16 64°; C14-O15-C16-C17 101°; hydrogen bond N23-H···N12 2.06 Å | 15.12
- 5: H25-O1-N2-C3 123°; O1-N2-C3-C4 55°; C13-C14-O15-C16 65°; C14-O15-C16-C17 100°; hydrogen bond N23-H···N12 2.05 Å | 17.94

### ON[C@@H]1CCC[C@@H]2[C@H]1c1scnc1[C@@H]2Oc1cncc2nn[nH]c12

- 1: H25-O1-N2-C3 -132°; O1-N2-C3-C4 -163°; C13-C14-O15-C16 108°; C14-O15-C16-C17 114°; N2 on C3 axial; C14 on C7 equatorial; C9 on C8 axial; hydrogen bond N23-H···N12 1.92 Å | 0.00
- 2: H25-O1-N2-C3 127°; O1-N2-C3-C4 171°; C13-C14-O15-C16 110°; C14-O15-C16-C17 116°; hydrogen bond N23-H···N12 1.91 Å | 5.15
- 3: H25-O1-N2-C3 130°; O1-N2-C3-C4 50°; C13-C14-O15-C16 111°; C14-O15-C16-C17 114°; hydrogen bond N23-H···N12 1.92 Å | 5.29
- 4: H25-O1-N2-C3 -125°; O1-N2-C3-C4 -54°; C13-C14-O15-C16 108°; C14-O15-C16-C17 114°; N2 on C3 axial; C14 on C7 equatorial; C9 on C8 axial; hydrogen bond N23-H···N12 1.92 Å | 5.49